Molecules in contact, calculated (gas phase, best geometry found, against the relaxed molecules far apart, ±0.4 kJ/mol):

pair	binding energy (kJ/mol)	closest contact
BCCl with toluene, Cc1ccccc1	26	H···H 2.53 Å
C#CC[C@@H]1CO1 with fluorobenzene, Fc1ccccc1	18	H···F 2.72 Å
O=C=NCO with dimethylamine, CNC	52	H···N 1.82 Å
hydrogen peroxide, OO with isobutane, CC(C)C	10	H···H 2.11 Å
CC(=O)[C@@H](C)N with hydrogen sulfide, S	20	N···H 2.16 Å
C[C@@H](O)C(=O)O with hydrogen cyanide, C#N	23	O···H 2.02 Å
CC(C)(N)C#N with pyrrole, c1cc[nH]c1	26	N···H 2.41 Å
[SiH3][C@@H]1C=CC1 with uracil, O=c1cc[nH]c(=O)[nH]1	24	C···H 2.43 Å
C[C@@H]1C=C1F with water, O	12	F···H 2.15 Å
C/C(CF)=N/O with formaldehyde, C=O	32	H···O 1.86 Å
FC1=CCC1 with ammonia, N	11	H···H 2.73 Å
carbon dioxide, O=C=O with neopentane, CC(C)(C)C	8	O···H 2.91 Å